**Calculated bond lengths and angles (gas phase, atoms numbered as in the SMILES, hydrogens last)**

C=C/C=C(/C(=O)O)C(=O)C(F)(F)F

| bond | length (Å) |
| --- | --- |
| C1=C2 | 1.340 |
| C2-C3 | 1.446 |
| C3=C4 | 1.349 |
| C4-C5 | 1.484 |
| C5=O6 | 1.202 |
| C5-O7 | 1.346 |
| C4-C8 | 1.487 |
| C8=O9 | 1.204 |
| C8-C10 | 1.553 |
| C10-F11 | 1.327 |
| C10-F12 | 1.334 |
| C10-F13 | 1.330 |

| angle | value (degrees) |
| --- | --- |
| C1-C2-C3 | 120.8 |
| C2-C3-C4 | 127.0 |
| C3-C4-C5 | 117.9 |
| C3-C4-C8 | 121.7 |
| C5-C4-C8 | 120.4 |
| C4-C5-O6 | 125.4 |
| C4-C5-O7 | 111.0 |
| O6-C5-O7 | 123.5 |
| C4-C8-O9 | 124.1 |
| C4-C8-C10 | 118.7 |
| O9-C8-C10 | 117.1 |
| C8-C10-F11 | 111.3 |
| C8-C10-F12 | 112.0 |
| C8-C10-F13 | 108.9 |

CSc1cccc(C(C)C)c1

| bond | length (Å) |
| --- | --- |
| C1-S2 | 1.795 |
| S2-C3 | 1.759 |
| C3:C4 | 1.391 |
| C4:C5 | 1.394 |
| C5:C6 | 1.386 |
| C6:C7 | 1.399 |
| C7-C8 | 1.511 |
| C8-C9 | 1.527 |
| C8-C10 | 1.528 |
| C7:C11 | 1.388 |
| C11:C3 | 1.400 |

| angle | value (degrees) |
| --- | --- |
| C1-S2-C3 | 102.7 |
| S2-C3-C4 | 124.5 |
| S2-C3-C11 | 116.2 |
| C4-C3-C11 | 119.4 |
| C3-C4-C5 | 119.4 |
| C4-C5-C6 | 120.9 |
| C5-C6-C7 | 120.2 |
| C6-C7-C8 | 121.0 |
| C6-C7-C11 | 118.6 |
| C8-C7-C11 | 120.3 |
| C7-C8-C9 | 111.4 |
| C7-C8-C10 | 111.4 |
| C9-C8-C10 | 110.7 |
| C7-C11-C3 | 121.4 |